**Acidities of C#CCCN(C)N=O, calculated (isolated molecules, 298.15 K, machine-learned potential, ±0.5 kcal/mol)**

ion formed: atom; deprotonation enthalpy (kcal/mol)
[C-]#CCCN(C)N=O: C; 368.9